Calculated enthalpies of homolysis of CSCNCC(N)=O (isolated molecules, 298.15 K, from a machine-learned potential, ±1.9 kJ/mol)

bond,radicals formed,enthalpy of homolysis (kJ/mol)
C-S,[CH3] + NC(=O)CNC[S],306
C-S,C[S] + [CH2]NCC(N)=O,280
C-N,[CH2]SC + [NH]CC(N)=O,315
C-N,CSC[NH] + [CH2]C(N)=O,339
C-C,[CH2]NCSC + N[C]=O,341
C-N,CSCNC[C]=O + [NH2],413
C-H,[CH2]SCNCC(N)=O + [H],392
C-H,CS[CH]NCC(N)=O + [H],377
N-H,CSC[N]CC(N)=O + [H],394
C-H,CSCN[CH]C(N)=O + [H],362
N-H,CSCNCC([NH])=O + [H],473